Computed geometry (isolated molecules, Å, at the energy minimum)

CC(=O)NC(F)(F)[C@]1(Cl)OC[C@@]2(Cl)COCC[C@@]21Br, C10H12BrCl2F2NO3:

31
CC(=O)NC(F)(F)[C@]1(Cl)OC[C@@]2(Cl)COCC[C@@]21Br C10H12BrCl2F2NO3
C 4.089 -0.167 -0.126
C 3.271 -0.852 0.931
O 3.718 -1.174 2.008
N 1.919 -1.092 0.677
C 1.289 -1.069 -0.582
F 1.789 -1.999 -1.437
F 1.524 0.112 -1.184
C -0.246 -1.317 -0.453
Cl -0.323 -2.950 0.330
O -0.800 -1.419 -1.716
C -2.086 -0.773 -1.756
C -1.850 0.454 -0.904
Cl -0.797 1.534 -1.898
C -2.941 1.380 -0.382
O -2.334 2.386 0.406
C -1.532 1.937 1.492
C -0.442 0.922 1.110
C -1.073 -0.180 0.279
Br -2.414 -1.055 1.456
H 3.738 0.853 -0.265
H 5.119 -0.160 0.211
H 4.006 -0.679 -1.082
H 1.511 -1.720 1.352
H -2.295 -0.555 -2.797
H -2.851 -1.424 -1.330
H -3.690 0.822 0.180
H -3.417 1.896 -1.211
H -1.059 2.836 1.879
H -2.165 1.516 2.275
H 0.330 1.407 0.517
H 0.013 0.529 2.018

Rotational constants (GHz): 0.382, 0.231, 0.204

CC(=O)NC(F)(F)[C@H]1[C@H](C(N)=O)CCC[C@H]1Cl, C10H15ClF2N2O2:

32
CC(=O)NC(F)(F)[C@H]1[C@H](C(N)=O)CCC[C@H]1Cl C10H15ClF2N2O2
C -3.437 1.616 1.770
C -2.082 2.244 1.589
O -1.766 3.285 2.122
N -1.177 1.620 0.740
C -1.277 0.320 0.215
F -1.420 -0.606 1.221
F -2.426 0.204 -0.511
C -0.066 -0.046 -0.655
C 1.137 -0.542 0.159
C 1.566 0.490 1.185
N 1.779 0.032 2.437
O 1.754 1.657 0.871
C 2.334 -0.782 -0.774
C 1.997 -1.752 -1.898
C 0.781 -1.272 -2.676
C -0.417 -1.031 -1.771
Cl -0.990 -2.607 -1.114
H -3.999 1.687 0.841
H -3.950 2.164 2.552
H -3.360 0.564 2.030
H -0.264 2.056 0.709
H 0.232 0.877 -1.160
H 0.863 -1.476 0.651
H 1.464 -0.879 2.710
H 2.015 0.700 3.149
H 2.634 0.183 -1.187
H 3.173 -1.155 -0.185
H 1.796 -2.742 -1.487
H 2.850 -1.848 -2.569
H 0.503 -1.985 -3.451
H 1.011 -0.322 -3.170
H -1.258 -0.651 -2.342

Rotational constants (GHz): 0.613, 0.354, 0.268

CC(=O)NC(F)(F)[C@H]1CCCCO1, C8H13F2NO2:

26
CC(=O)NC(F)(F)[C@H]1CCCCO1 C8H13F2NO2
C -1.852 0.480 3.577
C -0.835 -0.555 3.187
O -0.358 -1.342 3.974
N -0.469 -0.630 1.849
C -0.680 0.343 0.861
F -2.008 0.607 0.708
F -0.129 1.546 1.208
C -0.138 -0.122 -0.485
C -0.127 0.980 -1.529
C 0.471 0.435 -2.822
C 1.831 -0.194 -2.540
C 1.711 -1.215 -1.425
O 1.157 -0.634 -0.249
H -1.544 1.473 3.259
H -2.805 0.260 3.101
H -1.962 0.447 4.655
H 0.312 -1.241 1.664
H -0.799 -0.937 -0.810
H -1.142 1.346 -1.684
H 0.478 1.805 -1.153
H -0.198 -0.321 -3.243
H 0.560 1.230 -3.561
H 2.230 -0.680 -3.432
H 2.541 0.577 -2.235
H 2.680 -1.610 -1.131
H 1.075 -2.050 -1.744

Rotational constants (GHz): 1.727, 0.468, 0.402

CC(=O)NC(F)(F)[C@H]1CCc2ccc([C@@H](C)c3nnn[nH]3)cc21, C15H17F2N5O:

40
CC(=O)NC(F)(F)[C@H]1CCc2ccc([C@@H](C)c3nnn[nH]3)cc21 C15H17F2N5O
C 1.314 -1.073 -4.001
C 1.257 -0.348 -2.691
O 1.327 0.864 -2.596
N 1.183 -1.107 -1.535
C 0.429 -2.298 -1.390
F -0.744 -2.209 -2.103
F 1.082 -3.350 -1.944
C 0.085 -2.578 0.064
C 1.284 -3.069 0.900
C 1.022 -2.537 2.320
C 0.242 -1.276 2.056
C 0.103 -0.134 2.839
C -0.573 0.966 2.323
C -1.151 0.924 1.049
C -1.743 2.172 0.421
C -2.840 2.810 1.266
C -0.634 3.147 0.157
N -0.461 4.301 0.761
N 0.688 4.822 0.250
N 1.202 4.030 -0.625
N 0.385 2.965 -0.702
C -1.068 -0.245 0.301
C -0.343 -1.325 0.797
H 2.198 -1.707 -4.022
H 0.445 -1.715 -4.124
H 1.357 -0.342 -4.800
H 1.146 -0.516 -0.717
H -0.711 -3.326 0.037
H 2.196 -2.614 0.510
H 1.405 -4.148 0.854
H 1.940 -2.361 2.877
H 0.418 -3.243 2.894
H 0.560 -0.077 3.818
H -0.616 1.883 2.895
H -2.166 1.882 -0.544
H -2.452 3.140 2.226
H -3.249 3.683 0.762
H -3.637 2.088 1.434
H 0.622 2.200 -1.328
H -1.504 -0.281 -0.690

Rotational constants (GHz): 0.381, 0.205, 0.158

CC(=O)NC(F)(F)n1nc(/C(F)=N\O)c2c(C(=O)O)cccc21, C12H9F3N4O4:

32
CC(=O)NC(F)(F)n1nc(/C(F)=N\O)c2c(C(=O)O)cccc21 C12H9F3N4O4
C 0.547 1.181 5.202
C 1.493 0.838 4.082
O 2.695 0.828 4.184
N 0.847 0.527 2.896
C 1.536 0.230 1.718
F 2.336 -0.850 1.841
F 2.359 1.228 1.326
N 0.596 -0.029 0.662
N -0.723 0.173 0.841
C -1.302 -0.076 -0.319
C -2.743 0.182 -0.420
F -3.479 -0.351 0.547
N -3.363 0.903 -1.256
O -2.478 1.437 -2.200
C -0.337 -0.462 -1.300
C -0.351 -0.856 -2.654
C -1.630 -1.155 -3.336
O -2.626 -1.524 -2.769
O -1.554 -1.028 -4.675
C 0.859 -1.086 -3.277
C 2.080 -0.977 -2.580
C 2.121 -0.647 -1.243
C 0.890 -0.391 -0.625
H -0.008 2.086 4.956
H 1.122 1.342 6.106
H -0.170 0.376 5.357
H -0.155 0.578 2.811
H -3.065 1.971 -2.740
H -2.414 -1.306 -5.016
H 0.864 -1.383 -4.315
H 3.002 -1.176 -3.105
H 3.050 -0.584 -0.698

Rotational constants (GHz): 0.475, 0.171, 0.135

CC(=O)NC(F)(F)n1ncc(CC(=O)O)c1C[C@H]1CCCSCC1, C15H21F2N3O3S:

45
CC(=O)NC(F)(F)n1ncc(CC(=O)O)c1C[C@H]1CCCSCC1 C15H21F2N3O3S
C 0.490 -3.460 5.310
C 0.888 -2.220 4.553
O 1.846 -1.540 4.833
N 0.066 -1.944 3.478
C 0.281 -0.863 2.617
F 1.500 -0.914 2.033
F 0.256 0.324 3.265
N -0.730 -0.858 1.595
N -1.721 -1.780 1.630
C -2.520 -1.452 0.630
C -2.059 -0.305 -0.053
C -2.639 0.394 -1.238
C -4.142 0.343 -1.331
O -4.879 -0.384 -0.720
O -4.587 1.227 -2.247
C -0.896 0.059 0.597
C 0.045 1.181 0.299
C 0.712 1.065 -1.082
C 1.618 2.282 -1.330
C 1.543 2.825 -2.758
C 2.200 1.970 -3.831
S 1.592 0.273 -3.994
C 2.291 -0.418 -2.475
C 1.427 -0.277 -1.224
H -0.591 -3.552 5.398
H 0.865 -4.334 4.778
H 0.944 -3.426 6.294
H -0.751 -2.496 3.264
H -3.408 -2.028 0.441
H -2.342 1.442 -1.253
H -2.265 -0.029 -2.176
H -5.546 1.119 -2.285
H -0.519 2.116 0.337
H 0.812 1.249 1.068
H -0.077 1.091 -1.838
H 1.315 3.087 -0.657
H 2.652 2.043 -1.067
H 2.023 3.808 -2.788
H 0.493 2.980 -3.017
H 2.047 2.421 -4.811
H 3.278 1.911 -3.665
H 3.263 0.058 -2.338
H 2.481 -1.471 -2.678
H 0.677 -1.071 -1.215
H 2.066 -0.442 -0.352

Rotational constants (GHz): 0.252, 0.142, 0.102